Molecules in contact, calculated (gas phase, best geometry found, against the relaxed molecules far apart, ±0.1 kcal/mol):

| pair | interaction energy (kcal/mol) | closest contact |
| --- | --- | --- |
| ClCC1C=C1 with C1CO1 | -4.0 | H···O 2.33 Å |
| NCCF with C#N | -6.4 | N···H 2.08 Å |